Computed tautomeric equilibria (isolated molecules, 298.15 K, ±0.6 kcal/mol):

| tautomer A | tautomer B | ΔH (A to B) (kcal/mol) | ΔG (A to B) (kcal/mol) |
| --- | --- | --- | --- |
| NC(=O)c1ccc2cccc(Cl)c2c1 | N=C(O)c1ccc2cccc(Cl)c2c1 | 11.7 | 12.1 |
| NC(=O)c1ccc2cccc(F)c2c1 | N=C(O)c1ccc2cccc(F)c2c1 | 11.6 | 12.0 |
| NC(=O)c1ccc2cccc(N)c2c1 | N=C1C=CC=C2C=CC(C(N)=O)C=C12 | 40.1 | 39.4 |
| NC(=O)c1ccc2cccc(N)c2c1 | N=C1C=CCc2ccc(C(N)=O)cc21 | 16.2 | 15.7 |
| NC(=O)c1ccc2cccc(N)c2c1 | N=C1C=CC=C2C=CC(C(=N)O)C=C12 | 52.2 | 52.0 |
| NC(=O)c1ccc2cccc(N)c2c1 | N=C1C=CC=c2ccc(=C(N)O)cc21 | 45.2 | 44.8 |
| NC(=O)c1ccc2cccc(O)c2c1 | N=C(O)c1ccc2cccc(O)c2c1 | 11.7 | 12.0 |
| NC(=O)c1ccc2cccc(O)c2c1 | N=C(O)c1ccc2c(c1)C(=O)C=CC2 | 20.6 | 20.4 |
| NC(=O)c1ccc2cccc(O)c2c1 | NC(=O)C1C=CC2=CC=CC(=O)C2=C1 | 32.6 | 31.8 |
| NC(=O)c1ccc2cccc(O)c2c1 | NC(=O)c1ccc2c(c1)C(=O)C=CC2 | 8.7 | 8.1 |